Isomers of C10H9F, calculated (gas phase, 298.15 K, ±0.5 kcal/mol)

isomer,enthalpy above the lowest of these (kcal/mol)
Fc1ccc(C2=CCC2)cc1,11.0
C=C(F)/C=C/c1ccccc1,0.0
Fc1ccc([C@H]2C=CC2)cc1,16.2